Computed reaction enthalpies from bond strengths (gas phase, 298.15 K, bond dissociation enthalpies in kJ/mol, machine-learned potential, ±3 kJ/mol)

CC(=O)Nc1cc(S(C)(=O)=O)n[nH]1 + N -> CS(=O)(=O)c1cc(N)[nH]n1 + CC(N)=O; broken C-N in CC(=O)Nc1cc(S(C)(=O)=O)n[nH]1 501, N-H in N 449; formed C-N in CS(=O)(=O)c1cc(N)[nH]n1 461, N-H in CC(N)=O 467; ΔH 950 - 928 = 22 kJ/mol

C#CC=NC(=O)Cc1ccc(C#N)cc1 + O -> N#Cc1ccc(O)cc1 + C#CC=NC(C)=O; broken C-C in C#CC=NC(=O)Cc1ccc(C#N)cc1 410, O-H in O 496; formed C-O in N#Cc1ccc(O)cc1 471, C-H in C#CC=NC(C)=O 405; ΔH 906 - 876 = 30 kJ/mol

CC(=O)CC(=O)c1cccc(CN)c1 + N -> NCN + CC(=O)CC(=O)c1ccccc1; broken C-C in CC(=O)CC(=O)c1cccc(CN)c1 400, N-H in N 449; formed C-N in NCN 342, C-H in CC(=O)CC(=O)c1ccccc1 472; ΔH 849 - 814 = 35 kJ/mol